## Conformers of O=Cc1cnc(-c2ccccc2)cn1 (computed, isolated molecules, atoms numbered as in the SMILES, hydrogens last, ±0.004 eV)

conformer	shape	relative energy (eV)
1	O1-C2-C3-C4 -1°; N5-C6-C7-C8 -26°	0.000
2	O1-C2-C3-C4 180°; N5-C6-C7-C8 -156°	0.159